Conformers, computed (gas phase, atoms numbered as in the SMILES, hydrogens last, ±0.004 eV)

**CP(C)[C@H]1CC[C@H](NCC2(N)CCCC2)C[C@@H]1B(O)O**

{"conformer": "1", "shape": "C1-P2-C4-C5 60°; C6-C7-N8-C9 61°; C7-N8-C9-C10 177°; N8-C9-C10-N11 -53°; C9-C10-N11-H36 -145°; hydrogen bond O20-H···N8 1.75 Å", "energy_above_the_lowest_ev": 0.000}
{"conformer": "2", "shape": "C1-P2-C4-C5 -45°; C6-C7-N8-C9 -73°; C7-N8-C9-C10 163°; N8-C9-C10-N11 -61°; C9-C10-N11-H36 46°; P2 on C4 equatorial; N8 on C7 equatorial; B18 on C17 equatorial", "energy_above_the_lowest_ev": 0.308}
{"conformer": "3", "shape": "C1-P2-C4-C5 -46°; C6-C7-N8-C9 175°; C7-N8-C9-C10 -62°; N8-C9-C10-N11 -41°; C9-C10-N11-H36 -172°; P2 on C4 equatorial; N8 on C7 equatorial; B18 on C17 equatorial", "energy_above_the_lowest_ev": 0.372}
{"conformer": "4", "shape": "C1-P2-C4-C5 42°; C6-C7-N8-C9 61°; C7-N8-C9-C10 162°; N8-C9-C10-N11 -72°; C9-C10-N11-H36 -63°; P2 on C4 equatorial; N8 on C7 equatorial; B18 on C17 equatorial", "energy_above_the_lowest_ev": 0.417}
{"conformer": "5", "shape": "C1-P2-C4-C5 178°; C6-C7-N8-C9 72°; C7-N8-C9-C10 61°; N8-C9-C10-N11 44°; C9-C10-N11-H36 167°; P2 on C4 equatorial; N8 on C7 equatorial; B18 on C17 equatorial", "energy_above_the_lowest_ev": 0.424}

**CP(C)[C@H]1CC[C@@H](NCC2(N)CCCC2)C[C@H]1B(O)O**

{"conformer": "1", "shape": "C1-P2-C4-C5 52°; C6-C7-N8-C9 -175°; C7-N8-C9-C10 166°; N8-C9-C10-N11 59°; C9-C10-N11-H36 -65°; P2 on C4 axial; N8 on C7 equatorial; B18 on C17 equatorial", "energy_above_the_lowest_ev": 0.000}
{"conformer": "2", "shape": "C1-P2-C4-C5 80°; C6-C7-N8-C9 -177°; C7-N8-C9-C10 163°; N8-C9-C10-N11 58°; C9-C10-N11-H36 56°; P2 on C4 axial; N8 on C7 equatorial; B18 on C17 equatorial", "energy_above_the_lowest_ev": 0.052}
{"conformer": "3", "shape": "C1-P2-C4-C5 154°; C6-C7-N8-C9 76°; C7-N8-C9-C10 -157°; N8-C9-C10-N11 -176°; C9-C10-N11-H36 -171°; P2 on C4 axial; N8 on C7 equatorial; B18 on C17 equatorial", "energy_above_the_lowest_ev": 0.061}
{"conformer": "4", "shape": "C1-P2-C4-C5 74°; C6-C7-N8-C9 -81°; C7-N8-C9-C10 -94°; N8-C9-C10-N11 -55°; C9-C10-N11-H36 -69°; P2 on C4 axial; N8 on C7 equatorial; B18 on C17 equatorial", "energy_above_the_lowest_ev": 0.198}
{"conformer": "5", "shape": "C1-P2-C4-C5 65°; C6-C7-N8-C9 -68°; C7-N8-C9-C10 -58°; N8-C9-C10-N11 79°; C9-C10-N11-H36 60°; P2 on C4 axial; N8 on C7 equatorial; B18 on C17 equatorial", "energy_above_the_lowest_ev": 0.231}

**CO[C@](O)(CC(=O)O)SC**

{"conformer": "1", "shape": "C1-O2-C3-O4 -47°; O2-C3-O4-H14 -76°; O2-C3-C5-C6 67°; C3-C5-C6-O7 39°; C5-C6-O8-H17 -178°; hydrogen bond O4-H···O7 1.88 Å", "energy_above_the_lowest_ev": 0.000}
{"conformer": "2", "shape": "C1-O2-C3-O4 62°; O2-C3-O4-H14 62°; O2-C3-C5-C6 -65°; C3-C5-C6-O7 -105°; C5-C6-O8-H17 -178°", "energy_above_the_lowest_ev": 0.153}
{"conformer": "3", "shape": "C1-O2-C3-O4 -58°; O2-C3-O4-H14 89°; O2-C3-C5-C6 -66°; C3-C5-C6-O7 -131°; C5-C6-O8-H17 -10°; hydrogen bond O8-H···O2 1.87 Å", "energy_above_the_lowest_ev": 0.161}
{"conformer": "4", "shape": "C1-O2-C3-O4 -13°; O2-C3-O4-H14 -71°; O2-C3-C5-C6 65°; C3-C5-C6-O7 29°; C5-C6-O8-H17 -178°; hydrogen bond O4-H···O7 1.91 Å", "energy_above_the_lowest_ev": 0.171}
{"conformer": "5", "shape": "C1-O2-C3-O4 57°; O2-C3-O4-H14 -97°; O2-C3-C5-C6 81°; C3-C5-C6-O7 35°; C5-C6-O8-H17 -177°; hydrogen bond O4-H···O7 1.85 Å", "energy_above_the_lowest_ev": 0.195}

**C=C(C(N)=O)C1CC1**

{"conformer": "1", "shape": "C1-C2-C3-N4 -173°; C2-C3-N4-H11 173°; C1-C2-C6-C7 28°", "energy_above_the_lowest_ev": 0.000}
{"conformer": "2", "shape": "C1-C2-C3-N4 -31°; C2-C3-N4-H11 -174°; C1-C2-C6-C7 86°", "energy_above_the_lowest_ev": 0.052}
{"conformer": "3", "shape": "C1-C2-C3-N4 -26°; C2-C3-N4-H11 -173°; C1-C2-C6-C7 -73°", "energy_above_the_lowest_ev": 0.067}

**CSC[C@](C(=O)O)(c1cccnn1)[C@H]1CC[C@H](F)C1**

{"conformer": "1", "shape": "C1-S2-C3-C4 94°; S2-C3-C4-C5 171°; C3-C4-C5-O6 110°; C4-C5-O7-H25 -15°; C3-C4-C8-C9 -112°; hydrogen bond O7-H···N13 1.73 Å", "energy_above_the_lowest_ev": 0.000}
{"conformer": "2", "shape": "C1-S2-C3-C4 -95°; S2-C3-C4-C5 177°; C3-C4-C5-O6 -174°; C4-C5-O7-H25 -179°; C3-C4-C8-C9 -103°", "energy_above_the_lowest_ev": 0.044}
{"conformer": "3", "shape": "C1-S2-C3-C4 -170°; S2-C3-C4-C5 -179°; C3-C4-C5-O6 180°; C4-C5-O7-H25 -179°; C3-C4-C8-C9 -103°", "energy_above_the_lowest_ev": 0.090}
{"conformer": "4", "shape": "C1-S2-C3-C4 170°; S2-C3-C4-C5 -63°; C3-C4-C5-O6 -66°; C4-C5-O7-H25 -175°; C3-C4-C8-C9 147°", "energy_above_the_lowest_ev": 0.118}
{"conformer": "5", "shape": "C1-S2-C3-C4 -94°; S2-C3-C4-C5 -57°; C3-C4-C5-O6 -63°; C4-C5-O7-H25 -175°; C3-C4-C8-C9 141°", "energy_above_the_lowest_ev": 0.135}

**CSC[C@](C(=O)O)(c1cccnn1)[C@H]1CC[C@@H](F)C1**

{"conformer": "1", "shape": "C1-S2-C3-C4 -112°; S2-C3-C4-C5 69°; C3-C4-C5-O6 38°; C4-C5-O7-H25 5°; C3-C4-C8-C9 -29°; hydrogen bond O7-H···N13 1.66 Å", "energy_above_the_lowest_ev": 0.000}
{"conformer": "2", "shape": "C1-S2-C3-C4 -116°; S2-C3-C4-C5 69°; C3-C4-C5-O6 23°; C4-C5-O7-H25 10°; C3-C4-C8-C9 -17°; hydrogen bond O7-H···N13 1.72 Å", "energy_above_the_lowest_ev": 0.005}
{"conformer": "3", "shape": "C1-S2-C3-C4 -96°; S2-C3-C4-C5 179°; C3-C4-C5-O6 19°; C4-C5-O7-H25 -180°; C3-C4-C8-C9 -102°", "energy_above_the_lowest_ev": 0.127}
{"conformer": "4", "shape": "C1-S2-C3-C4 -84°; S2-C3-C4-C5 -172°; C3-C4-C5-O6 28°; C4-C5-O7-H25 -176°; C3-C4-C8-C9 68°", "energy_above_the_lowest_ev": 0.155}
{"conformer": "5", "shape": "C1-S2-C3-C4 -85°; S2-C3-C4-C5 -175°; C3-C4-C5-O6 21°; C4-C5-O7-H25 -174°; C3-C4-C8-C9 72°", "energy_above_the_lowest_ev": 0.160}